Heats of reaction (computed, isolated molecules, 298.15 K, ±0.6 kcal/mol)

reaction: heat of reaction (kcal/mol), ΔG (kcal/mol)
- C=CS(=O)(=O)CCCl + chlorine (ClCl) = C=CS(=O)(=O)CC(Cl)Cl + hydrogen chloride (Cl): -25.0, -24.4
- C=CS(=O)(=O)CCCl + bromine (BrBr) = O=S(=O)(CCCl)C(Br)CBr: -25.3, -13.7
- C=CS(=O)(=O)CCCl + water (O) = O=S(=O)(CCO)CCCl: -13.1, -1.6
- C=CS(=O)(=O)CCCl + water (O) = C=CS(=O)(=O)CCO + hydrogen chloride (Cl): 2.6, 3.5
- C=CS(=O)(=O)CCF + chlorine (ClCl) = C=CS(=O)(=O)C(Cl)CF + hydrogen chloride (Cl): -23.3, -22.9
- C=CS(=O)(=O)CCF + water (O) = CC(O)S(=O)(=O)CCF: -14.5, -2.9
- C=CS(=O)(=O)CCF + hydrogen chloride (Cl) = O=S(=O)(CCF)CCCl: -16.3, -5.3
- C=CS(=O)(=O)CCF + water (O) = O=S(=O)(CCO)CCF: -13.3, -1.6
- C=CS(=O)(=O)CCN(C)C + methane (C) = C=CS(C)(=O)=O + CCN(C)C: 4.5, 2.0
- C=CS(=O)(=O)CCN(C)C + water (O) = CN(C)CCS(=O)(=O)CCO: -11.1, 0.2
- C=CS(=O)(=O)CCN(C)C + chlorine (ClCl) = C=CS(=O)(=O)CCN(C)CCl + hydrogen chloride (Cl): -32.2, -32.0
- C=CS(=O)(=O)CCN(C)C + hydrogen chloride (Cl) = CN(C)CCS(=O)(=O)CCCl: -14.4, -3.7
- C=CS(=O)(=O)CCNC(C)=O + chlorine (ClCl) = C=CS(=O)(=O)CC(Cl)NC(C)=O + hydrogen chloride (Cl): -29.0, -28.1
- C=CS(=O)(=O)CCNC(C)=O + bromine (BrBr) = CC(=O)NCCS(=O)(=O)C(Br)CBr: -24.9, -13.1
- C=CS(=O)(=O)CCNC(C)=O + hydrogen chloride (Cl) = CC(=O)NCCS(=O)(=O)C(C)Cl: -15.5, -4.5
- C=CS(=O)(=O)CCNC(C)=O + water (O) = CC(=O)NCCS(=O)(=O)C(C)O: -15.5, -3.5
- C=CS(=O)(=O)CCOC(F)(F)F + hydrogen bromide (Br) = O=S(=O)(CCBr)CCOC(F)(F)F: -18.1, -7.1
- C=CS(=O)(=O)CCOC(F)(F)F + hydrogen chloride (Cl) = O=S(=O)(CCCl)CCOC(F)(F)F: -15.7, -5.3
- C=CS(=O)(=O)CCOC(F)(F)F + chlorine (ClCl) = C=CS(=O)(=O)CC(Cl)OC(F)(F)F + hydrogen chloride (Cl): -27.2, -26.3
- C=CS(=O)(=O)CCOC(F)(F)F + methane (C) = C=CS(C)(=O)=O + CCOC(F)(F)F: 0.8, -2.2
- C=CS(=O)(=O)CCS + hydrogen bromide (Br) = CC(Br)S(=O)(=O)CCS: -18.1, -7.0
- C=CS(=O)(=O)CCS + methane (C) = C=CS(=O)(=O)CC + methanethiol (CS): 2.2, 0.4
- C=CS(=O)(=O)CCS + hydrogen chloride (Cl) = O=S(=O)(CCS)CCCl: -16.3, -5.2
- C=CS(=O)(=O)CCS + methane (C) = C=CS(C)(=O)=O + CCS: 2.4, 0.6
- C=CS(=O)(=O)CCS(C)(=O)=O + water (O) = CC(O)S(=O)(=O)CCS(C)(=O)=O: -15.5, -4.1
- C=CS(=O)(=O)CCS(C)(=O)=O + methane (C) = C=CS(=O)(=O)CC + dimethyl sulfone (CS(C)(=O)=O): 1.5, -0.3
- C=CS(=O)(=O)CCS(C)(=O)=O + methane (C) = C=CS(C)(=O)=O + CCS(C)(=O)=O: 1.8, -0.5
- C=CS(=O)(=O)CCS(C)(=O)=O + 1,3-butadiene (C=CC=C) = CS(=O)(=O)CCS(=O)(=O)C1CC=CCC1: -43.8, -28.8
- C=CS(=O)(=O)CCS(C)=O + chlorine (ClCl) = C=CS(=O)(=O)C(Cl)CS(C)=O + hydrogen chloride (Cl): -25.5, -24.7
- C=CS(=O)(=O)CCS(C)=O + methane (C) = C=CS(C)(=O)=O + CCS(C)=O: 2.4, 0.1
- C=CS(=O)(=O)CCS(C)=O + water (O) = CS(=O)CCS(=O)(=O)CCO: -12.8, -0.4
- C=CS(=O)(=O)CCS(C)=O + bromine (BrBr) = CS(=O)CCS(=O)(=O)C(Br)CBr: -25.1, -12.4